**Enthalpies of homolysis, calculated (gas phase, 298.15 K, ±0.5 kcal/mol)**

N#Cc1coc(C=O)n1:

bond: radicals formed; enthalpy of homolysis (kcal/mol)
C-C: [C]#N + O=Cc1n[c]co1; 135.9
C-H: N#Cc1[c]oc(C=O)n1 + [H] (hydrogen atom); 122.8
C-C: N#Cc1co[c]n1 + [CH]=O (formyl radical); 102.4
C-H: N#Cc1coc([C]=O)n1 + [H] (hydrogen atom); 93.8

C1CNC2SCCC2C1:

C-H: [CH]1CNC2SCCC2C1 + [H] (hydrogen atom); 100.7
C-H: C1CNC2SCC[C]2C1 + [H] (hydrogen atom); 99.1
C-H: [CH]1CSC2NCCCC12 + [H] (hydrogen atom); 98.8
C-H: [CH]1CCNC2SCCC12 + [H] (hydrogen atom); 98.3
N-H: C1C[N]C2SCCC2C1 + [H] (hydrogen atom); 97.0
C-H: [CH]1CCC2CCSC2N1 + [H] (hydrogen atom); 95.4
C-H: [CH]1CC2CCCNC2S1 + [H] (hydrogen atom); 91.0
C-H: C1CN[C]2SCCC2C1 + [H] (hydrogen atom); 89.7

CCOP(=O)(OC)OC:

O-P: CC[O] + CO[P](=O)OC; 113.2
O-P: CCO[P](=O)OC + C[O] (methoxy radical); 112.6
C-H: [CH2]COP(=O)(OC)OC + [H] (hydrogen atom); 103.3
C-H: [CH2]OP(=O)(OC)OCC + [H] (hydrogen atom); 99.7
C-H: C[CH]OP(=O)(OC)OC + [H] (hydrogen atom); 98.5
C-O: [CH2]C (ethyl radical) + COP([O])(=O)OC; 92.2
C-C: [CH3] (methyl radical) + [CH2]OP(=O)(OC)OC; 91.1
C-O: CCOP([O])(=O)OC + [CH3] (methyl radical); 89.7

CSC1CCN(C=O)C1:

C-H: CSC1[CH]CN(C=O)C1 + [H] (hydrogen atom); 97.5
C-H: CSC1CCN([C]=O)C1 + [H] (hydrogen atom); 94.0
C-H: [CH2]SC1CCN(C=O)C1 + [H] (hydrogen atom); 93.9
C-H: CS[C]1CCN(C=O)C1 + [H] (hydrogen atom); 92.1
C-N: CSC1CC[N]C1 + [CH]=O (formyl radical); 91.9
C-H: CSC1C[CH]N(C=O)C1 + [H] (hydrogen atom); 91.6
C-H: CSC1[CH]N(C=O)CC1 + [H] (hydrogen atom); 89.7
C-S: [CH3] (methyl radical) + O=CN1CCC([S])C1; 74.4
C-S: C[S] + O=CN1C[CH]CC1; 71.4

NC(CCl)CBr:

N-H: [NH]C(CCl)CBr + [H] (hydrogen atom); 102.2
C-H: NC([CH]Br)CCl + [H] (hydrogen atom); 99.6
C-H: NC([CH]Cl)CBr + [H] (hydrogen atom); 98.5
C-H: N[C](CCl)CBr + [H] (hydrogen atom); 85.9
C-Cl: [CH2]C(N)CBr + [Cl] (chlorine atom); 85.6
C-N: [NH2] (amino radical) + ClC[CH]CBr; 85.0
C-C: N[CH]CCl + [CH2]Br; 80.9
C-C: N[CH]CBr + [CH2]Cl; 76.6
C-Br: [CH2]C(N)CCl + [Br] (bromine atom); 71.4

C=Cc1cscn1:

C-C: [CH]=C (vinyl radical) + [c]1cscn1; 119.7
C-H: C=Cc1[c]scn1 + [H] (hydrogen atom); 118.8
C-H: [CH]=Cc1cscn1 + [H] (hydrogen atom); 112.5
C-H: C=Cc1cs[c]n1 + [H] (hydrogen atom); 111.2
C-H: C=[C]c1cscn1 + [H] (hydrogen atom); 106.9